Computed vibrations (gas phase, harmonic)

**C[C@@H](C=O)c1ccc(Cl)cc1, C9H9ClO**

Vibrational wavenumbers, cm⁻¹: 38, 58, 85, 182, 194, 227, 248, 292, 347, 378, 415, 458, 537, 621, 648, 691, 734, 784, 841, 846, 886, 940, 965, 985, 1035, 1044, 1093, 1121, 1122, 1148, 1199, 1221, 1278, 1316, 1340, 1348, 1408, 1423, 1442, 1496, 1500, 1531, 1620, 1645, 1777, 2930, 3028, 3053, 3135, 3137, 3176, 3179, 3212, 3213
Zero-point energy: 410 kJ/mol
Entropy at 298.15 K (vibrations below 60 cm^-1 counted as 60): 426.8 J/(mol K)
Rotational constants (GHz): 2.734, 0.433, 0.411

**C[C@@H](C=O)c1ccc(F)cc1, C9H9FO**

Vibrational wavenumbers, cm⁻¹: 39, 62, 99, 198, 219, 236, 254, 333, 412, 418, 424, 515, 544, 634, 672, 728, 736, 832, 840, 851, 887, 940, 958, 980, 1035, 1045, 1092, 1114, 1148, 1179, 1221, 1268, 1280, 1322, 1341, 1349, 1408, 1424, 1451, 1497, 1500, 1552, 1643, 1658, 1777, 2928, 3026, 3052, 3134, 3136, 3178, 3181, 3216, 3217
Zero-point energy: 414 kJ/mol
Entropy at 298.15 K (vibrations below 60 cm^-1 counted as 60): 415.5 J/(mol K)
Rotational constants (GHz): 2.789, 0.579, 0.542

**C[C@@H](C=O)c1ccc(N)cc1, C9H11NO**

Vibrational wavenumbers, cm⁻¹: 39, 63, 97, 196, 211, 233, 255, 281, 330, 397, 405, 417, 520, 539, 624, 642, 676, 735, 742, 831, 838, 848, 886, 939, 953, 974, 1032, 1043, 1088, 1101, 1142, 1151, 1201, 1223, 1281, 1308, 1342, 1348, 1362, 1406, 1423, 1473, 1496, 1500, 1558, 1633, 1657, 1675, 1774, 2926, 3024, 3051, 3133, 3134, 3166, 3168, 3182, 3185, 3568, 3670
Zero-point energy: 479 kJ/mol
Entropy at 298.15 K (vibrations below 60 cm^-1 counted as 60): 424.4 J/(mol K)
Rotational constants (GHz): 2.776, 0.591, 0.553

**C[C@@H](C=O)c1ccncc1, C8H9NO**

Vibrational wavenumbers, cm⁻¹: 36, 64, 123, 206, 235, 256, 304, 360, 383, 553, 563, 663, 685, 761, 772, 831, 886, 890, 940, 982, 1006, 1008, 1046, 1089, 1097, 1109, 1146, 1222, 1242, 1259, 1305, 1342, 1374, 1409, 1425, 1448, 1497, 1500, 1531, 1610, 1645, 1779, 2932, 3028, 3054, 3137, 3139, 3172, 3173, 3188, 3191
Zero-point energy: 404 kJ/mol
Entropy at 298.15 K (vibrations below 60 cm^-1 counted as 60): 396.7 J/(mol K)
Rotational constants (GHz): 2.999, 0.835, 0.774